# Bond strengths of OCc1coc(O)n1, calculated (isolated molecules, 298.15 K, machine-learned potential, ±0.5 kcal/mol)

| bond | radicals formed | bond dissociation enthalpy (kcal/mol) |
| --- | --- | --- |
| O-H | [O]c1nc(CO)co1 + [H] (hydrogen atom) | 77.3 |
| C-O | [OH] (hydroxyl radical) + [CH2]c1coc(O)n1 | 81.6 |
| C-H | O[CH]c1coc(O)n1 + [H] (hydrogen atom) | 82.5 |
| O-H | [O]Cc1coc(O)n1 + [H] (hydrogen atom) | 105.9 |
| C-C | [CH2]O + Oc1n[c]co1 | 107.7 |
| C-O | OCc1co[c]n1 + [OH] (hydroxyl radical) | 121.8 |
| C-H | OCc1[c]oc(O)n1 + [H] (hydrogen atom) | 122.6 |